Deprotonation enthalpies, calculated (isolated molecules, 298.15 K, machine-learned potential, ±0.5 kcal/mol)

**C#CCC(=C)C=CC=C**

| ion formed | atom | deprotonation enthalpy (kcal/mol) |
| --- | --- | --- |
| [C-]#CCC(=C)C=CC=C | C | 376.3 |

**CC(C)c1cc(CN)nc(N(C)C)c1**

| ion formed | atom | deprotonation enthalpy (kcal/mol) |
| --- | --- | --- |
| CC(C)c1cc(C[NH-])nc(N(C)C)c1 | N | 392.7 |

**[N-]=[N+]=NC1CCCC1C(N)=O**

| ion formed | atom | deprotonation enthalpy (kcal/mol) |
| --- | --- | --- |
| [N-]=[N+]=NC1CCCC1C([NH-])=O | N | 353.4 |